Bonds broken and formed (computed, isolated molecules, 298.15 K, bond dissociation enthalpies in kJ/mol, machine-learned potential, ±2 kJ/mol):

CS(=O)(=O)c1coc(Cl)n1 + chlorine, ClCl → hydrogen chloride, Cl + CS(=O)(=O)c1nc(Cl)oc1Cl
Broken: H-C in CS(=O)(=O)c1coc(Cl)n1 519, Cl-Cl in chlorine, ClCl 242
Formed: H-Cl in hydrogen chloride, Cl 431, C-Cl in CS(=O)(=O)c1nc(Cl)oc1Cl 425
ΔH = 761 - 856 = -95 kJ/mol

C#CCCCC(F)(F)F + hydrogen chloride, Cl → FC(F)(F)CCCCl + acetylene, C#C
Broken: C-C in C#CCCCC(F)(F)F 525, Cl-H in hydrogen chloride, Cl 431
Formed: C-Cl in FC(F)(F)CCCCl 355, C-H in acetylene, C#C 557
ΔH = 956 - 912 = 44 kJ/mol

NCNC(=O)OCC(N)=O + chlorine, ClCl → NCNC(=O)OCCl + NC(=O)Cl
Broken: C-C in NCNC(=O)OCC(N)=O 357, Cl-Cl in chlorine, ClCl 242
Formed: C-Cl in NCNC(=O)OCCl 348, C-Cl in NC(=O)Cl 353
ΔH = 599 - 701 = -102 kJ/mol

CC#Cc1cc(-c2ccc(N)cc2)no1 + methane, C → ethane, CC + C#Cc1cc(-c2ccc(N)cc2)no1
Broken: C-C in CC#Cc1cc(-c2ccc(N)cc2)no1 520, C-H in methane, C 438
Formed: C-C in ethane, CC 377, C-H in C#Cc1cc(-c2ccc(N)cc2)no1 546
ΔH = 958 - 923 = 35 kJ/mol

CC(=O)NC1CCC(Br)CC1 + hydrogen chloride, Cl → CC(=O)NC1CCC(Br)CC1Cl + hydrogen, [H][H]
Broken: C-H in CC(=O)NC1CCC(Br)CC1 418, Cl-H in hydrogen chloride, Cl 431
Formed: C-Cl in CC(=O)NC1CCC(Br)CC1Cl 361, H-H in hydrogen, [H][H] 435
ΔH = 849 - 796 = 53 kJ/mol